## Conformers of C[Si](C)(CNC(=O)[C@@H]1CCSC1)c1ccncn1, computed (isolated molecules, atoms numbered as in the SMILES, hydrogens last, ±0.4 kJ/mol)

| conformer | shape | energy above the lowest (kJ/mol) |
| --- | --- | --- |
| 1 | C1-Si2-C4-N5 -54°; Si2-C4-N5-C6 104°; C4-N5-C6-O7 9°; N5-C6-C8-C9 -131°; C1-Si2-C13-C14 -102°; hydrogen bond N5-H···N18 2.24 Å | 0.0 |
| 2 | C1-Si2-C4-N5 175°; Si2-C4-N5-C6 141°; C4-N5-C6-O7 0°; N5-C6-C8-C9 -118°; C1-Si2-C13-C14 15°; hydrogen bond N5-H···N18 2.18 Å | 0.5 |
| 3 | C1-Si2-C4-N5 -171°; Si2-C4-N5-C6 -173°; C4-N5-C6-O7 7°; N5-C6-C8-C9 -179°; C1-Si2-C13-C14 -8°; hydrogen bond N5-H···N18 2.14 Å | 4.6 |
| 4 | C1-Si2-C4-N5 177°; Si2-C4-N5-C6 112°; C4-N5-C6-O7 10°; N5-C6-C8-C9 71°; C1-Si2-C13-C14 17°; hydrogen bond N5-H···N18 2.13 Å | 5.1 |
| 5 | C1-Si2-C4-N5 169°; Si2-C4-N5-C6 166°; C4-N5-C6-O7 -6°; N5-C6-C8-C9 55°; C1-Si2-C13-C14 12°; hydrogen bond N5-H···N18 2.05 Å | 5.7 |